# Effects of one substituent (calculated, gas phase, 298.15 K, from a machine-learned potential, ±2 kJ/mol)

## Bond dissociation enthalpy

{"substituent": "vinyl", "molecule": "C=CCO[SiH2]c1cccs1", "product": "[CH2]C=C + [O][SiH2]c1cccs1", "bond_dissociation_enthalpy_kj_per_mol": 343}
{"substituent": "silyl", "molecule": "[SiH3]CO[SiH2]c1cccs1", "product": "[CH2][SiH3] + [O][SiH2]c1cccs1", "bond_dissociation_enthalpy_kj_per_mol": 376}
{"substituent": "H", "molecule": "CO[SiH2]c1cccs1", "product": "[CH3] + [O][SiH2]c1cccs1", "bond_dissociation_enthalpy_kj_per_mol": 396}
{"substituent": "oxiranyl", "molecule": "c1csc([SiH2]OCC2CO2)c1", "product": "[O][SiH2]c1cccs1 + [CH2]C1CO1", "bond_dissociation_enthalpy_kj_per_mol": 398}
{"substituent": "methylsulfinyl", "molecule": "CS(=O)CO[SiH2]c1cccs1", "product": "[CH2]S(C)=O + [O][SiH2]c1cccs1", "bond_dissociation_enthalpy_kj_per_mol": 410}
{"substituent": "2-hydroxyethyl", "molecule": "OCCCO[SiH2]c1cccs1", "product": "[CH2]CCO + [O][SiH2]c1cccs1", "bond_dissociation_enthalpy_kj_per_mol": 417}

{"substituent": "trimethylsilyl", "molecule": "C=C(C)CC(O)[Si](C)(C)C", "product": "C=C(C)[CH]C(O)[Si](C)(C)C + [H]", "bond_dissociation_enthalpy_kj_per_mol": 362}
{"substituent": "carbamoyl", "molecule": "C=C(C)CC(O)C(N)=O", "product": "C=C(C)[CH]C(O)C(N)=O + [H]", "bond_dissociation_enthalpy_kj_per_mol": 365}
{"substituent": "chloro", "molecule": "C=C(C)CC(O)Cl", "product": "C=C(C)[CH]C(O)Cl + [H]", "bond_dissociation_enthalpy_kj_per_mol": 367}
{"substituent": "hydroxymethyl", "molecule": "C=C(C)CC(O)CO", "product": "C=C(C)[CH]C(O)CO + [H]", "bond_dissociation_enthalpy_kj_per_mol": 372}
{"substituent": "methyl", "molecule": "C=C(C)CC(C)O", "product": "C=C(C)[CH]C(C)O + [H]", "bond_dissociation_enthalpy_kj_per_mol": 374}
{"substituent": "H", "molecule": "C=C(C)CCO", "product": "C=C(C)[CH]CO + [H]", "bond_dissociation_enthalpy_kj_per_mol": 374}

## Deprotonation enthalpy

{"substituent": "nitro", "molecule": "CC(=O)NC(O)C(=O)OC[N+](=O)[O-]", "product": "CC(=O)N[C-](O)C(=O)OC[N+](=O)[O-]", "deprotonation_enthalpy_kj_per_mol": 1452}
{"substituent": "bromo", "molecule": "CC(=O)NC(O)C(=O)OCBr", "product": "CC(=O)N[C-](O)C(=O)OCBr", "deprotonation_enthalpy_kj_per_mol": 1456}
{"substituent": "cyano", "molecule": "CC(=O)NC(O)C(=O)OCC#N", "product": "CC(=O)N[C-](O)C(=O)OCC#N", "deprotonation_enthalpy_kj_per_mol": 1460}
{"substituent": "fluoro", "molecule": "CC(=O)NC(O)C(=O)OCF", "product": "CC(=O)N[C-](O)C(=O)OCF", "deprotonation_enthalpy_kj_per_mol": 1469}
{"substituent": "trifluoromethyl", "molecule": "CC(=O)NC(O)C(=O)OCC(F)(F)F", "product": "CC(=O)N[C-](O)C(=O)OCC(F)(F)F", "deprotonation_enthalpy_kj_per_mol": 1469}
{"substituent": "hydroxy", "molecule": "CC(=O)NC(O)C(=O)OCO", "product": "CC(=O)N[C-](O)C(=O)OCO", "deprotonation_enthalpy_kj_per_mol": 1472}
{"substituent": "carbamoyl", "molecule": "CC(=O)NC(O)C(=O)OCC(N)=O", "product": "CC(=O)N[C-](O)C(=O)OCC(N)=O", "deprotonation_enthalpy_kj_per_mol": 1473}
{"substituent": "acetamido", "molecule": "CC(=O)NCOC(=O)C(O)NC(C)=O", "product": "CC(=O)NCOC(=O)[C-](O)NC(C)=O", "deprotonation_enthalpy_kj_per_mol": 1475}
{"substituent": "hydroxymethyl", "molecule": "CC(=O)NC(O)C(=O)OCCO", "product": "CC(=O)N[C-](O)C(=O)OCCO", "deprotonation_enthalpy_kj_per_mol": 1479}
{"substituent": "acetyl", "molecule": "CC(=O)COC(=O)C(O)NC(C)=O", "product": "CC(=O)COC(=O)[C-](O)NC(C)=O", "deprotonation_enthalpy_kj_per_mol": 1485}
{"substituent": "formyl", "molecule": "CC(=O)NC(O)C(=O)OCC=O", "product": "CC(=O)N[C-](O)C(=O)OCC=O", "deprotonation_enthalpy_kj_per_mol": 1487}
{"substituent": "methoxycarbonyl", "molecule": "COC(=O)COC(=O)C(O)NC(C)=O", "product": "COC(=O)COC(=O)[C-](O)NC(C)=O", "deprotonation_enthalpy_kj_per_mol": 1488}
{"substituent": "ethynyl", "molecule": "C#CCOC(=O)C(O)NC(C)=O", "product": "C#CCOC(=O)[C-](O)NC(C)=O", "deprotonation_enthalpy_kj_per_mol": 1492}
{"substituent": "acetoxy", "molecule": "CC(=O)NC(O)C(=O)OCOC(C)=O", "product": "CC(=O)N[C-](O)C(=O)OCOC(C)=O", "deprotonation_enthalpy_kj_per_mol": 1495}
{"substituent": "methoxy", "molecule": "COCOC(=O)C(O)NC(C)=O", "product": "COCOC(=O)[C-](O)NC(C)=O", "deprotonation_enthalpy_kj_per_mol": 1508}
{"substituent": "aminomethyl", "molecule": "CC(=O)NC(O)C(=O)OCCN", "product": "CC(=O)N[C-](O)C(=O)OCCN", "deprotonation_enthalpy_kj_per_mol": 1509}
{"substituent": "ethyl", "molecule": "CCCOC(=O)C(O)NC(C)=O", "product": "CCCOC(=O)[C-](O)NC(C)=O", "deprotonation_enthalpy_kj_per_mol": 1510}
{"substituent": "benzyl", "molecule": "CC(=O)NC(O)C(=O)OCCc1ccccc1", "product": "CC(=O)N[C-](O)C(=O)OCCc1ccccc1", "deprotonation_enthalpy_kj_per_mol": 1513}
{"substituent": "dimethylamino", "molecule": "CC(=O)NC(O)C(=O)OCN(C)C", "product": "CC(=O)N[C-](O)C(=O)OCN(C)C", "deprotonation_enthalpy_kj_per_mol": 1514}
{"substituent": "tert-butyl", "molecule": "CC(=O)NC(O)C(=O)OCC(C)(C)C", "product": "CC(=O)N[C-](O)C(=O)OCC(C)(C)C", "deprotonation_enthalpy_kj_per_mol": 1522}